## Computed enthalpies of isomers (gas phase, 298.15 K)

### C10H9FS (±0.01 eV)

isomer: enthalpy above the lowest of these (eV)
Fc1ccc(/C=C/C=C\S)cc1: 0.000
Fc1ccc(/C=C/C=C/S)cc1: 0.002
Fc1ccc(/C=C\C=C/S)cc1: 0.093
Fc1ccc(/C=C\C=C\S)cc1: 0.094

### C8H10ClNO4S2 (±0.03 eV)

CS(=O)(=O)c1cccc(S(=O)(=O)NCCl)c1: 0.000
CS(=O)(=O)CNS(=O)(=O)c1cccc(Cl)c1: 0.012